Calculated forces (meV/Å, ±9) and positions (Å), distorted molecules. Atoms in the order of the SMILES, hydrogens last

CC#C[C@H](C)C(=O)O

Energy above the relaxed shape: 860 meV

| atom | Fx (meV/Å) | Fy (meV/Å) | Fz (meV/Å) | x (Å) | y (Å) | z (Å) |
| --- | --- | --- | --- | --- | --- | --- |
| C1 | 1962 | -1075 | 2034 | 0.040 | -1.599 | 2.631 |
| C2 | -376 | -232 | 177 | 0.166 | -0.747 | 1.484 |
| C3 | 65 | 1174 | -1166 | 0.226 | -0.089 | 0.486 |
| C4 | 1305 | 813 | 1728 | 0.264 | 0.813 | -0.700 |
| C5 | -1688 | -2170 | -847 | -0.830 | 1.863 | -0.652 |
| C6 | 2576 | 646 | 827 | 0.199 | -0.058 | -1.933 |
| O7 | -1492 | -319 | -1120 | -0.688 | -0.108 | -2.703 |
| O8 | -139 | 4409 | 6622 | 1.389 | -0.724 | -2.100 |
| H9 | 57 | 981 | 266 | 0.176 | -2.675 | 2.337 |
| H10 | -2044 | -679 | -1599 | 0.909 | -1.332 | 3.415 |
| H11 | 276 | 349 | -136 | -0.932 | -1.560 | 3.135 |
| H12 | -658 | -1206 | -519 | 1.227 | 1.411 | -0.625 |
| H13 | 461 | 452 | 760 | -0.914 | 2.424 | 0.244 |
| H14 | 191 | 645 | -466 | -0.802 | 2.472 | -1.527 |
| H15 | 122 | 543 | 71 | -1.764 | 1.274 | -0.739 |
| H16 | -619 | -4332 | -6636 | 1.311 | -1.184 | -2.820 |

CC(C)(C)/C=C/CC(F)F

Energy above the relaxed shape: 344 meV

| atom | Fx (meV/Å) | Fy (meV/Å) | Fz (meV/Å) | x (Å) | y (Å) | z (Å) |
| --- | --- | --- | --- | --- | --- | --- |
| C1 | -555 | -421 | 1908 | -1.225 | -0.501 | 1.601 |
| C2 | 512 | 1568 | -652 | -0.622 | 0.713 | 0.980 |
| C3 | 336 | 235 | -419 | 0.101 | 1.573 | 2.049 |
| C4 | -1924 | -351 | 2619 | -1.702 | 1.593 | 0.339 |
| C5 | 91 | -524 | 333 | 0.362 | 0.405 | -0.119 |
| C6 | 453 | 1850 | -571 | 0.736 | -0.824 | -0.496 |
| C7 | 114 | -530 | -217 | 1.731 | -1.031 | -1.583 |
| C8 | -701 | -165 | -2014 | 1.131 | -1.807 | -2.711 |
| F9 | -469 | 631 | 749 | 2.061 | -2.055 | -3.720 |
| F10 | 16 | 105 | 613 | 0.719 | -3.051 | -2.353 |
| H11 | -232 | -244 | -540 | -1.778 | -1.106 | 0.909 |
| H12 | -294 | 380 | -206 | -0.467 | -1.154 | 2.075 |
| H13 | 846 | -206 | -824 | -1.961 | -0.211 | 2.413 |
| H14 | 308 | -41 | -239 | -0.612 | 1.880 | 2.830 |
| H15 | -2 | 42 | 262 | 0.893 | 0.966 | 2.484 |
| H16 | -725 | -853 | 305 | 0.608 | 2.483 | 1.616 |
| H17 | 1015 | -505 | -1322 | -2.424 | 1.928 | 1.186 |
| H18 | -67 | -129 | -386 | -2.305 | 1.044 | -0.367 |
| H19 | 596 | 855 | -651 | -1.328 | 2.487 | -0.078 |
| H20 | -17 | -91 | 27 | 0.805 | 1.275 | -0.603 |
| H21 | -500 | -1229 | 625 | 0.307 | -1.666 | -0.054 |
| H22 | -99 | -84 | -12 | 2.125 | -0.088 | -1.964 |
| H23 | 421 | -52 | 307 | 2.558 | -1.647 | -1.258 |
| H24 | 879 | -240 | 304 | 0.238 | -1.317 | -3.178 |

C=C[C@H](N/C=C/N)c1ccc(N)cc1

Energy above the relaxed shape: 337 meV

| atom | Fx (meV/Å) | Fy (meV/Å) | Fz (meV/Å) | x (Å) | y (Å) | z (Å) |
| --- | --- | --- | --- | --- | --- | --- |
| C1 | 901 | 1523 | 869 | 3.314 | -0.433 | 1.654 |
| C2 | -825 | -1900 | -620 | 2.516 | 0.347 | 0.932 |
| C3 | 54 | 896 | 18 | 1.451 | -0.289 | 0.037 |
| N4 | -1770 | 204 | 481 | 1.756 | 0.077 | -1.333 |
| C5 | 918 | 199 | -980 | 1.088 | -0.600 | -2.354 |
| C6 | -1943 | -1127 | 855 | 0.093 | -1.455 | -2.230 |
| N7 | 1975 | 493 | -532 | -0.541 | -2.207 | -3.265 |
| C8 | 1164 | 342 | -104 | 0.056 | 0.186 | 0.443 |
| C9 | -1406 | -311 | 660 | -0.578 | -0.460 | 1.472 |
| C10 | 603 | -514 | 339 | -1.850 | 0.000 | 1.884 |
| C11 | 2036 | -609 | -964 | -2.446 | 1.140 | 1.343 |
| N12 | -1407 | -1153 | 1364 | -3.675 | 1.547 | 1.727 |
| C13 | 407 | -1033 | 870 | -1.750 | 1.817 | 0.316 |
| C14 | -273 | 22 | -548 | -0.507 | 1.349 | -0.088 |
| H15 | -243 | -887 | -207 | 3.261 | -1.488 | 1.685 |
| H16 | -297 | -196 | -310 | 4.070 | 0.016 | 2.310 |
| H17 | 100 | 886 | 78 | 2.576 | 1.403 | 0.922 |
| H18 | 5 | -214 | 183 | 1.490 | -1.374 | 0.149 |
| H19 | 1837 | 75 | -361 | 2.714 | 0.121 | -1.478 |
| H20 | -53 | 88 | 196 | 1.491 | -0.411 | -3.350 |
| H21 | 324 | 168 | -214 | -0.363 | -1.672 | -1.261 |
| H22 | -400 | -302 | 245 | -0.156 | -1.910 | -4.165 |
| H23 | -855 | 235 | 107 | -1.527 | -2.125 | -3.283 |
| H24 | -252 | 680 | -435 | -0.151 | -1.358 | 1.960 |
| H25 | -50 | 168 | -67 | -2.358 | -0.557 | 2.668 |
| H26 | -394 | 1596 | -277 | -3.869 | 2.487 | 1.570 |
| H27 | 35 | 134 | -450 | -3.942 | 1.257 | 2.664 |
| H28 | -236 | 620 | -380 | -2.183 | 2.685 | -0.117 |
| H29 | 45 | -82 | 187 | 0.000 | 1.852 | -0.907 |

C=CC/C=N\C

Energy above the relaxed shape: 939 meV

| atom | Fx (meV/Å) | Fy (meV/Å) | Fz (meV/Å) | x (Å) | y (Å) | z (Å) |
| --- | --- | --- | --- | --- | --- | --- |
| C1 | 2408 | 1569 | 4717 | -1.680 | -0.950 | -0.586 |
| C2 | -2373 | -2717 | -4296 | -1.232 | -0.747 | 0.774 |
| C3 | -3787 | 4000 | 1065 | -0.190 | 0.206 | 1.183 |
| C4 | -2496 | 87 | 2259 | 0.092 | 1.318 | 0.155 |
| N5 | 1853 | 662 | -2064 | 0.934 | 1.271 | -0.736 |
| C6 | 185 | -2506 | -2124 | 1.774 | 0.140 | -0.860 |
| H7 | -231 | -76 | -407 | -1.230 | -0.304 | -1.322 |
| H8 | -593 | -471 | -216 | -2.362 | -1.720 | -0.828 |
| H9 | 562 | 1012 | -470 | -1.655 | -1.484 | 1.507 |
| H10 | 2107 | -987 | 994 | 0.647 | -0.276 | 1.522 |
| H11 | 1528 | -1355 | -1346 | -0.721 | 0.817 | 2.068 |
| H12 | 525 | -1070 | 109 | -0.545 | 2.247 | 0.203 |
| H13 | 54 | 627 | 19 | 1.535 | -0.757 | -0.252 |
| H14 | -56 | 925 | 1529 | 1.727 | -0.281 | -1.941 |
| H15 | 314 | 300 | 231 | 2.814 | 0.391 | -0.735 |

C=C(C)C[C@H](CC=O)c1ccc(C#N)cc1

Energy above the relaxed shape: 6127 meV

| atom | Fx (meV/Å) | Fy (meV/Å) | Fz (meV/Å) | x (Å) | y (Å) | z (Å) |
| --- | --- | --- | --- | --- | --- | --- |
| C1 | 555 | 2235 | -696 | 2.484 | 0.954 | -2.769 |
| C2 | 7098 | 3915 | -1929 | 1.459 | 1.389 | -1.940 |
| C3 | 1359 | -1675 | 3087 | 1.660 | 2.847 | -1.353 |
| C4 | -4085 | 1784 | 4465 | 0.429 | 0.580 | -1.544 |
| C5 | 2543 | 6150 | -2840 | 0.461 | 0.197 | 0.076 |
| C6 | 8120 | -4178 | -2405 | 1.590 | -0.537 | 0.467 |
| C7 | 188 | -4608 | -7568 | 2.090 | -0.502 | 1.909 |
| O8 | -4609 | 6108 | 7869 | 1.435 | 0.082 | 2.599 |
| C9 | -7294 | -88 | 7235 | -0.750 | -0.326 | 0.355 |
| C10 | -1419 | -1987 | 66 | -1.531 | 0.139 | 1.552 |
| C11 | 7446 | 4989 | -2810 | -2.776 | -0.635 | 2.044 |
| C12 | -2070 | -3600 | -1967 | -3.163 | -1.670 | 1.355 |
| C13 | 724 | -1018 | -415 | -4.436 | -2.184 | 1.770 |
| N14 | -986 | -166 | 291 | -5.384 | -2.756 | 2.083 |
| C15 | -384 | 2281 | 1194 | -2.444 | -2.237 | 0.256 |
| C16 | -1339 | -5696 | -3279 | -1.318 | -1.436 | -0.118 |
| H17 | 435 | 189 | 183 | 2.338 | 0.000 | -3.281 |
| H18 | -3066 | -2311 | 1524 | 3.438 | 1.697 | -3.192 |
| H19 | -1361 | 1179 | -799 | 0.747 | 3.355 | -1.350 |
| H20 | 46 | -615 | -2609 | 1.796 | 2.859 | -0.138 |
| H21 | -1195 | -877 | -164 | 2.546 | 3.446 | -1.702 |
| H22 | -280 | -2647 | -1713 | 0.351 | -0.302 | -2.032 |
| H23 | 1002 | -1228 | 72 | -0.536 | 1.204 | -1.635 |
| H24 | -70 | -156 | -1093 | 0.530 | 1.116 | 0.720 |
| H25 | -182 | 1466 | 1033 | 1.604 | -1.626 | 0.047 |
| H26 | -3314 | -219 | 829 | 2.756 | -0.226 | -0.090 |
| H27 | 2389 | -1283 | 559 | 2.716 | -1.273 | 2.210 |
| H28 | 230 | -667 | -1071 | -1.273 | 0.981 | 2.238 |
| H29 | -2001 | 957 | 2741 | -3.138 | -0.193 | 2.866 |
| H30 | 996 | 1277 | 313 | -2.865 | -3.157 | -0.236 |
| H31 | 523 | 493 | -103 | -0.856 | -1.972 | -0.951 |

NC/C=C/C=C/OC(F)(F)F

Energy above the relaxed shape: 453 meV

| atom | Fx (meV/Å) | Fy (meV/Å) | Fz (meV/Å) | x (Å) | y (Å) | z (Å) |
| --- | --- | --- | --- | --- | --- | --- |
| N1 | 3165 | 1221 | -385 | -3.748 | 1.392 | -0.124 |
| C2 | -1189 | -3160 | -2052 | -2.941 | 0.530 | 0.721 |
| C3 | 792 | 227 | 197 | -1.518 | 0.837 | 0.600 |
| C4 | 1185 | -196 | -253 | -0.570 | -0.022 | 0.228 |
| C5 | -2311 | 966 | 793 | 0.879 | 0.326 | 0.153 |
| C6 | 1791 | -932 | -634 | 1.769 | -0.560 | -0.187 |
| O7 | -836 | 175 | 138 | 3.129 | -0.170 | -0.223 |
| C8 | -103 | -2614 | -117 | 3.983 | -1.090 | -0.624 |
| F9 | 782 | 671 | 167 | 5.188 | -0.626 | -0.637 |
| F10 | -218 | 382 | 517 | 3.726 | -1.583 | -1.862 |
| F11 | -205 | 1207 | -656 | 3.985 | -2.215 | 0.195 |
| H12 | -3004 | -603 | 356 | -4.684 | 1.249 | -0.051 |
| H13 | -24 | -108 | 421 | -3.476 | 1.341 | -1.103 |
| H14 | -231 | 211 | 481 | -3.276 | 0.573 | 1.740 |
| H15 | 372 | 1898 | 1058 | -3.085 | -0.601 | 0.356 |
| H16 | 126 | 455 | 17 | -1.228 | 1.833 | 0.876 |
| H17 | -117 | 209 | 23 | -0.813 | -1.053 | -0.034 |
| H18 | 46 | -200 | -168 | 1.170 | 1.331 | 0.452 |
| H19 | -19 | 187 | 98 | 1.583 | -1.586 | -0.486 |

O=C/C=C(\c1ccc(C(F)(F)F)cc1)C1CC1

Energy above the relaxed shape: 445 meV

| atom | Fx (meV/Å) | Fy (meV/Å) | Fz (meV/Å) | x (Å) | y (Å) | z (Å) |
| --- | --- | --- | --- | --- | --- | --- |
| O1 | 1666 | -594 | 710 | -3.953 | 0.558 | -1.618 |
| C2 | -2361 | 358 | -788 | -2.806 | 0.271 | -1.229 |
| C3 | 814 | -994 | 940 | -1.682 | 1.119 | -1.541 |
| C4 | 1097 | 1019 | 172 | -0.448 | 0.880 | -1.074 |
| C5 | 1457 | -1222 | -1089 | -0.127 | -0.182 | -0.102 |
| C6 | -1674 | 727 | 1474 | 0.858 | -1.169 | -0.487 |
| C7 | 1292 | -345 | -1652 | 1.139 | -2.212 | 0.383 |
| C8 | 923 | -1330 | 487 | 0.530 | -2.248 | 1.614 |
| C9 | 805 | 247 | 1200 | 0.899 | -3.352 | 2.569 |
| F10 | -1022 | -616 | -328 | -0.138 | -4.020 | 3.027 |
| F11 | -397 | 440 | -276 | 1.787 | -4.245 | 2.100 |
| F12 | 307 | 298 | -378 | 1.451 | -2.840 | 3.700 |
| C13 | -628 | 611 | -787 | -0.335 | -1.278 | 2.026 |
| C14 | 380 | -402 | 89 | -0.695 | -0.249 | 1.154 |
| C15 | -1207 | -1940 | -280 | 0.746 | 1.791 | -1.379 |
| C16 | 1736 | 1251 | 1020 | 0.904 | 3.012 | -0.577 |
| C17 | -605 | 1123 | -1329 | 0.567 | 3.113 | -2.020 |
| H18 | -28 | 56 | -14 | -2.624 | -0.654 | -0.664 |
| H19 | -400 | 1132 | -1008 | -1.851 | 1.935 | -2.165 |
| H20 | 355 | 76 | -760 | 1.304 | -1.128 | -1.445 |
| H21 | -919 | 786 | 596 | 1.878 | -2.988 | 0.053 |
| H22 | -392 | 40 | 1093 | -0.804 | -1.364 | 2.962 |
| H23 | -383 | 310 | 249 | -1.396 | 0.501 | 1.442 |
| H24 | -75 | 144 | -26 | 1.652 | 1.235 | -1.595 |
| H25 | -1151 | -322 | -311 | 1.938 | 3.299 | -0.256 |
| H26 | -303 | -55 | 370 | 0.133 | 3.293 | 0.106 |
| H27 | 1008 | -584 | 337 | -0.447 | 3.494 | -2.291 |
| H28 | -289 | -214 | 288 | 1.342 | 3.459 | -2.709 |

C#CC/C=C(/C1CC1)N(C)C

Energy above the relaxed shape: 3290 meV

| atom | Fx (meV/Å) | Fy (meV/Å) | Fz (meV/Å) | x (Å) | y (Å) | z (Å) |
| --- | --- | --- | --- | --- | --- | --- |
| C1 | -12629 | -15317 | -17814 | -0.027 | -2.256 | -3.725 |
| C2 | 10999 | 14096 | 15528 | 0.518 | -1.619 | -3.073 |
| C3 | -1361 | -895 | -527 | 1.097 | -0.806 | -1.940 |
| C4 | -683 | -282 | 134 | 0.371 | -1.060 | -0.625 |
| C5 | -1593 | -3629 | 1628 | 0.086 | -0.044 | 0.228 |
| C6 | 4387 | 3911 | -3654 | -0.729 | -0.359 | 1.564 |
| C7 | -3257 | 383 | -668 | -2.138 | -0.019 | 1.490 |
| C8 | -2736 | -5234 | 1354 | -1.603 | -1.410 | 1.679 |
| N9 | 4336 | 610 | -858 | 0.558 | 1.209 | 0.049 |
| C10 | -2110 | -1241 | 849 | 2.055 | 1.319 | 0.384 |
| C11 | -1564 | 1783 | 2 | -0.120 | 2.317 | 0.546 |
| H12 | 1491 | 1939 | 3362 | -0.511 | -2.873 | -4.661 |
| H13 | 504 | -507 | -127 | 1.014 | 0.278 | -2.126 |
| H14 | 932 | 475 | 106 | 2.094 | -1.188 | -1.852 |
| H15 | 580 | 1233 | -363 | 0.012 | -2.096 | -0.374 |
| H16 | 676 | 144 | 1356 | -0.207 | 0.052 | 2.372 |
| H17 | 889 | -55 | 2367 | -2.610 | 0.148 | 0.432 |
| H18 | 415 | 18 | -1249 | -2.646 | 0.376 | 2.403 |
| H19 | -25 | 971 | -2243 | -1.693 | -1.919 | 2.730 |
| H20 | 343 | 668 | 1203 | -1.763 | -2.101 | 0.805 |
| H21 | -113 | 102 | -58 | 2.625 | 0.512 | -0.064 |
| H22 | -252 | -508 | -136 | 2.220 | 1.351 | 1.476 |
| H23 | 744 | 1723 | -1146 | 2.364 | 2.261 | 0.087 |
| H24 | -304 | -1013 | 778 | 0.290 | 3.266 | 0.085 |
| H25 | 245 | 195 | 229 | -1.168 | 2.247 | 0.216 |
| H26 | 86 | 429 | -55 | -0.127 | 2.352 | 1.646 |